## Computed effects of one substituent (isolated molecules, 298.15 K, machine-learned potential, ±2 kJ/mol)

### Bond dissociation enthalpy

substituent	molecule	product	bond dissociation enthalpy (kJ/mol)
cyclopropyl	O=[N+]([O-])CCC(Cl)C1CC1	O=[N+]([O-])C[CH]C(Cl)C1CC1 + [H]	418.5
2-thienyl	O=[N+]([O-])CCC(Cl)c1cccs1	O=[N+]([O-])C[CH]C(Cl)c1cccs1 + [H]	418.6
vinyl	C=CC(Cl)CC[N+](=O)[O-]	C=CC(Cl)[CH]C[N+](=O)[O-] + [H]	418.7
nitro	O=[N+]([O-])CCC(Cl)[N+](=O)[O-]	O=[N+]([O-])C[CH]C(Cl)[N+](=O)[O-] + [H]	420.6
phenoxy	O=[N+]([O-])CCC(Cl)Oc1ccccc1	O=[N+]([O-])C[CH]C(Cl)Oc1ccccc1 + [H]	421.4

### Deprotonation enthalpy

substituent	molecule	product	deprotonation enthalpy (kJ/mol)
nitro	N#CCCC[N+](=O)[O-]	N#C[CH-]CC[N+](=O)[O-]	1504.3
carboxy	N#CCCCC(=O)O	N#C[CH-]CCC(=O)O	1547.0
amino	N#CCCCN	N#C[CH-]CCN	1554.9
isopropyl	CC(C)CCCC#N	CC(C)CC[CH-]C#N	1562.1
H	CCCC#N	CC[CH-]C#N	1572.4

substituent	molecule	product	deprotonation enthalpy (kJ/mol)
cyano	N#CC(O)(O)Cc1ccc(N)cc1	N#CC([O-])(O)Cc1ccc(N)cc1	1432.4
trifluoromethyl	Nc1ccc(CC(O)(O)C(F)(F)F)cc1	Nc1ccc(CC([O-])(O)C(F)(F)F)cc1	1455.0
4-methylphenyl	Cc1ccc(C(O)(O)Cc2ccc(N)cc2)cc1	Cc1ccc(C([O-])(O)Cc2ccc(N)cc2)cc1	1486.6
oxiranyl	Nc1ccc(CC(O)(O)C2CO2)cc1	Nc1ccc(CC([O-])(O)C2CO2)cc1	1495.4
tert-butyl	CC(C)(C)C(O)(O)Cc1ccc(N)cc1	CC(C)(C)C([O-])(O)Cc1ccc(N)cc1	1500.0